Isomers of C15H25NO2 (computed, gas phase, 298.15 K, machine-learned potential, ±0.012 eV):

isomer,enthalpy above the lowest of these (eV)
O=C(O[C@@H]1CCC[C@@H]2CCCN[C@H]21)C1CCCC1,0.000
O=C(O[C@@H]1CCC[C@@H]2CCCN[C@@H]21)C1CCCC1,0.070
O=C(O[C@@H]1CCC[C@H]2CCCN[C@H]21)C1CCCC1,0.099
O=C(O[C@@H]1CCC[C@H]2CCCN[C@@H]21)C1CCCC1,0.103